Computed geometry and vibrations of O=C(C/C=C\c1ccncc1)[C@H]1CCC[C@@H](CO)CC1, C17H23NO2 (gas phase, Å, at the energy minimum)

43
O=C(C/C=C\c1ccncc1)[C@H]1CCC[C@@H](CO)CC1 C17H23NO2
H -0.5418 -1.5514 2.8372
C -1.0602 0.7396 0.8791
H -3.1855 2.4756 -2.2116
C -1.6429 -0.6250 1.2171
C -1.6450 1.2091 -2.7355
H -1.2837 -1.4228 -3.0139
O 2.7992 -2.6477 0.4169
C 1.2761 1.0157 1.8640
N 1.9458 -1.0667 -2.1399
C 0.8434 1.0717 -2.2317
C 0.8102 -1.4332 1.1760
C -0.3760 0.4799 -2.5632
H -0.5988 1.0389 2.9724
C 0.7891 -1.6260 -2.5104
H -0.9559 -2.6324 1.5325
C 1.6363 -0.4590 2.0194
H -0.4066 0.6325 0.0143
H -2.0968 -1.0259 0.3068
H 1.8492 1.5939 2.5920
H 1.7213 -3.2002 2.0263
C -2.1150 1.7436 0.4719
H 2.6733 -2.2413 -0.4508
H -2.4526 -0.5008 1.9370
H -0.3036 2.4500 1.9856
H -2.1319 3.6749 -0.4622
C -2.1915 2.1415 -1.9416
H 2.6896 -0.5849 1.7645
H 0.7285 -1.0405 0.1586
H 2.9037 0.7087 -1.7464
H 1.5299 -0.7521 3.0691
C -0.3754 -0.9068 -2.7340
C -0.2050 1.3608 2.0051
C 1.9568 0.2656 -2.0270
H 0.9320 2.1442 -2.1320
O -3.2201 1.8018 0.9594
H 1.6031 1.3555 0.8755
C -0.6008 -1.6215 1.7487
C -1.6798 2.7018 -0.6404
H -0.5967 2.8011 -0.6319
H 0.7937 -2.7035 -2.6152
H 0.8954 -3.4679 0.4900
H -2.2458 0.8714 -3.5725
C 1.5347 -2.7679 1.0408

Vibrational wavenumbers, cm⁻¹: 24, 39, 56, 76, 95, 107, 115, 126, 145, 160, 196, 214, 231, 247, 260, 277, 312, 347, 385, 407, 434, 443, 465, 472, 493, 525, 557, 585, 601, 656, 678, 705, 747, 759, 778, 808, 822, 842, 859, 874, 889, 895, 922, 943, 956, 964, 984, 996, 1005, 1008, 1011, 1037, 1039, 1057, 1074, 1088, 1093, 1107, 1113, 1121, 1143, 1164, 1187, 1216, 1217, 1234, 1239, 1242, 1257, 1260, 1277, 1282, 1302, 1311, 1320, 1338, 1352, 1360, 1362, 1376, 1380, 1396, 1403, 1416, 1431, 1436, 1442, 1445, 1487, 1489, 1491, 1492, 1500, 1512, 1516, 1530, 1591, 1643, 1685, 1777, 2988, 3006, 3012, 3019, 3022, 3029, 3042, 3059, 3061, 3066, 3070, 3079, 3082, 3083, 3099, 3137, 3150, 3172, 3175, 3176, 3194, 3201, 3708
Zero-point energy: 983 kJ/mol
Entropy at 298.15 K (vibrations below 60 cm^-1 counted as 60): 580.2 J/(mol K)
Rotational constants (GHz): 0.438, 0.330, 0.236